Proton affinities, calculated (isolated molecules, 298.15 K, ±1.9 kJ/mol)

**CC(=O)OC1COOO1**

ion formed: atom, proton affinity (kJ/mol)
- CC(=[OH+])OC1COOO1: O, 816

**CC(C)(C)C1COOO1**

- CC(C)(C)C1CO[OH+]O1: O, 713

**CC(C)C1COOO1**

- CC(C)C1CO[OH+]O1: O, 709

**CC1COOO1**

- CC1CO[OH+]O1: O, 702

**COC(=O)C1COOO1**

- COC(=[OH+])C1COOO1: O, 811
- C[OH+]C(=O)C1COOO1: O, 740

**COCC1COOO1**

- C[OH+]CC1COOO1: O, 810

**CP(C)C1COOO1**

- C[PH+](C)C1COOO1: P, 911

**CSC1COOO1**

- C[SH+]C1COOO1: S, 803

**FC(F)(F)C1COOO1**

- FC(F)(F)C1CO[OH+]O1: O, 652

**FC(F)C1COOO1**

- FC(F)C1CO[OH+]O1: O, 673

**FCC1COOO1**

- FCC1CO[OH+]O1: O, 701

**N#CC1COOO1**

- [NH+]#CC1COOO1: N, 743
- N#CC1CO[OH+]O1: O, 634